Calculated molecules in contact (gas phase, best geometry found, against the relaxed molecules far apart, ±0.004 eV):

| pair | binding energy (eV) |
| --- | --- |
| C1CO1 with N#N | 0.057 |
| CBS(C)(=O)=O with Fc1ccccc1 | 0.294 |
| N=CS with COC | 0.257 |
| ClN1C=CCC1 with CSC | 0.215 |
| OC1CC1 with C=C | 0.140 |
| C=CN(C)C[SiH3] with O | 0.264 |
| C#CCC=C=C with CCl | 0.147 |
| CC(C)C(=O)O with Cl | 0.272 |
| OCCC1CC1 with CN | 0.296 |
| O=C=CC=O with c1cc[nH]c1 | 0.337 |
| COC(C)OC with C=O | 0.100 |
| C#N with CC(C)(C)C | 0.059 |